# Electron affinities of radicals (calculated, gas phase, 298.15 K, from a machine-learned potential, ±0.02 eV)

radical	anion	electron affinity (eV)
CP(C)(=O)CC[NH]	CP(C)(=O)CC[NH-]	1.401
CP(C)(=O)C[CH]C#N	CP(C)(=O)C[CH-]C#N	1.954
CP(C)(=O)C[CH]C(=O)O	CP(C)(=O)C[CH-]C(=O)O	2.228
CP(C)(=O)CCC[O]	CP(C)(=O)CCC[O-]	2.486
CP(C)(=O)[CH]C(N)=O	CP(C)(=O)[CH-]C(N)=O	2.495
CP(C)(=O)CC[O]	CP(C)(=O)CC[O-]	2.536
CP(C)(=O)CB([O])O	CP(C)(=O)CB([O-])O	3.253
CP(C)(=O)CC([NH])=O	CP(C)(=O)CC([NH-])=O	3.336
CP(C)(=O)CCC([O])=O	CP(C)(=O)CCC(=O)[O-]	3.888